Conformers (computed, isolated molecules, atoms numbered as in the SMILES, hydrogens last, ±0.1 kcal/mol):

**C/C=C/OCc1ccc(F)cc1**

| conformer | shape | relative energy (kcal/mol) |
| --- | --- | --- |
| 1 | C2-C3-O4-C5 2°; C3-O4-C5-C6 -74°; O4-C5-C6-C7 -35° | 0.00 |
| 2 | C2-C3-O4-C5 0°; C3-O4-C5-C6 180°; O4-C5-C6-C7 -89° | 0.01 |
| 3 | C2-C3-O4-C5 -166°; C3-O4-C5-C6 68°; O4-C5-C6-C7 38° | 1.26 |
| 4 | C2-C3-O4-C5 151°; C3-O4-C5-C6 -69°; O4-C5-C6-C7 -63° | 1.47 |

**C[Si](C)(C)c1nncn1CN**

| conformer | shape | relative energy (kcal/mol) |
| --- | --- | --- |
| 1 | C1-Si2-C5-N6 111°; C8-N9-C10-N11 86°; N9-C10-N11-H24 -62° | 0.00 |
| 2 | C1-Si2-C5-N6 -154°; C8-N9-C10-N11 -103°; N9-C10-N11-H24 57° | 0.59 |
| 3 | C1-Si2-C5-N6 28°; C8-N9-C10-N11 118°; N9-C10-N11-H24 -71° | 1.32 |
| 4 | C1-Si2-C5-N6 -7°; C8-N9-C10-N11 72°; N9-C10-N11-H24 -169° | 1.92 |

**N#C[C@H]1CNCCO1**

| conformer | shape | relative energy (kcal/mol) |
| --- | --- | --- |
| 1 | C2 on C3 axial | 0.00 |
| 2 | C2 on C3 axial | 0.61 |
| 3 | C2 on C3 equatorial | 1.59 |
| 4 | differs in other angles | 7.81 |

**C=CC[C@](O)(C#N)CC**

| conformer | shape | relative energy (kcal/mol) |
| --- | --- | --- |
| 1 | C1-C2-C3-C4 -105°; C2-C3-C4-O5 59°; C3-C4-O5-H15 -45°; C3-C4-C8-C9 -179° | 0.00 |
| 2 | C1-C2-C3-C4 -105°; C2-C3-C4-O5 58°; C3-C4-O5-H15 -45°; C3-C4-C8-C9 63° | 0.43 |
| 3 | C1-C2-C3-C4 120°; C2-C3-C4-O5 175°; C3-C4-O5-H15 -179°; C3-C4-C8-C9 -177° | 1.71 |
| 4 | C1-C2-C3-C4 -124°; C2-C3-C4-O5 -66°; C3-C4-O5-H15 177°; C3-C4-C8-C9 60° | 1.87 |
| 5 | C1-C2-C3-C4 122°; C2-C3-C4-O5 179°; C3-C4-O5-H15 -179°; C3-C4-C8-C9 -58° | 2.22 |

**c1ccc(Oc2cccc([C@H]3CO3)c2)cc1**

| conformer | shape | relative energy (kcal/mol) |
| --- | --- | --- |
| 1 | C3-C4-O5-C6 -125°; C4-O5-C6-C7 -158°; C9-C10-C11-C12 133° | 0.00 |
| 2 | C3-C4-O5-C6 -46°; C4-O5-C6-C7 147°; C9-C10-C11-C12 129° | 0.02 |
| 3 | C3-C4-O5-C6 37°; C4-O5-C6-C7 41°; C9-C10-C11-C12 128° | 0.18 |
| 4 | C3-C4-O5-C6 21°; C4-O5-C6-C7 -118°; C9-C10-C11-C12 -48° | 0.31 |

**CO/C(CB(O)O)=N/CCC(=O)O**

| conformer | shape | relative energy (kcal/mol) |
| --- | --- | --- |
| 1 | C1-O2-C3-C4 177°; O2-C3-C4-B5 60°; C3-C4-B5-O6 147°; C4-B5-O6-H19 177°; C4-B5-O7-H20 1° | 0.00 |
| 2 | C1-O2-C3-C4 178°; O2-C3-C4-B5 -71°; C3-C4-B5-O6 153°; C4-B5-O6-H19 178°; C4-B5-O7-H20 1° | 0.14 |
| 3 | C1-O2-C3-C4 180°; O2-C3-C4-B5 62°; C3-C4-B5-O6 -35°; C4-B5-O6-H19 1°; C4-B5-O7-H20 178° | 0.56 |
| 4 | C1-O2-C3-C4 177°; O2-C3-C4-B5 -86°; C3-C4-B5-O6 -38°; C4-B5-O6-H19 -179°; C4-B5-O7-H20 -3° | 3.55 |